Computed proton affinities of CSc1ccc2cccc(Cl)c2c1 (isolated molecules, 298.15 K, machine-learned potential, ±0.6 kcal/mol)

ion formed: atom, proton affinity (kcal/mol)
- C[SH+]c1ccc2cccc(Cl)c2c1: S, 200.5